Computed vibrations (isolated molecules, harmonic)

C=C[C@H](S/C=C\C)c1ccc(C(F)(F)F)cc1, C13H13F3S:

Harmonic vibrations (cm^-1): 8, 26, 27, 46, 69, 80, 114, 122, 127, 158, 182, 229, 249, 277, 322, 371, 404, 408, 413, 429, 492, 542, 552, 580, 589, 613, 643, 678, 692, 756, 771, 780, 817, 838, 858, 874, 950, 952, 959, 967, 982, 996, 1021, 1037, 1061, 1085, 1094, 1098, 1127, 1177, 1199, 1204, 1208, 1226, 1244, 1302, 1330, 1339, 1358, 1368, 1370, 1420, 1448, 1451, 1493, 1495, 1557, 1629, 1664, 1667, 1685, 3034, 3043, 3098, 3122, 3152, 3152, 3163, 3172, 3180, 3194, 3209, 3215, 3247
Zero-point energy: 6.216 eV
Entropy at 298.15 K (vibrations below 60 cm^-1 counted as 60): 564.2 J/(mol K)
Rotational constants (GHz): 0.718, 0.202, 0.174

C=C[C@H](S/C=C\C1CC1)B(O)O, C8H13BO2S:

Harmonic vibrations (cm^-1): 21, 42, 48, 55, 86, 96, 154, 186, 214, 265, 278, 305, 372, 393, 469, 508, 544, 588, 602, 649, 654, 726, 743, 779, 790, 831, 867, 890, 917, 929, 955, 970, 972, 1013, 1029, 1050, 1053, 1076, 1131, 1136, 1145, 1157, 1205, 1222, 1250, 1264, 1324, 1332, 1378, 1415, 1442, 1459, 1474, 1512, 1667, 1682, 3022, 3141, 3141, 3146, 3150, 3166, 3173, 3179, 3233, 3237, 3246, 3815, 3848
Zero-point energy: 5.505 eV
Entropy at 298.15 K (vibrations below 60 cm^-1 counted as 60): 496.4 J/(mol K)
Rotational constants (GHz): 1.532, 0.364, 0.308

C=C[C@H](S/C=C\C1CC1)C(=O)O, C9H12O2S:

Harmonic vibrations (cm^-1): 18, 49, 57, 64, 86, 117, 133, 198, 222, 253, 294, 307, 389, 462, 510, 568, 592, 617, 673, 711, 735, 749, 784, 832, 834, 890, 916, 919, 943, 964, 972, 996, 1013, 1052, 1077, 1136, 1137, 1150, 1180, 1206, 1221, 1230, 1268, 1280, 1321, 1335, 1404, 1416, 1465, 1474, 1512, 1664, 1690, 1804, 3105, 3139, 3145, 3147, 3150, 3182, 3184, 3188, 3233, 3243, 3246, 3769
Zero-point energy: 5.246 eV
Entropy at 298.15 K (vibrations below 60 cm^-1 counted as 60): 487.3 J/(mol K)
Rotational constants (GHz): 1.484, 0.403, 0.364

C=C[C@H](S/C=C/C1CC1)C(C)C, C11H18S:

Harmonic vibrations (cm^-1): 28, 36, 58, 66, 101, 122, 162, 182, 207, 224, 237, 266, 300, 333, 374, 395, 424, 431, 453, 468, 647, 779, 785, 810, 825, 833, 866, 895, 921, 931, 932, 938, 972, 976, 983, 991, 1019, 1052, 1076, 1111, 1131, 1138, 1180, 1182, 1201, 1204, 1219, 1232, 1265, 1284, 1314, 1318, 1353, 1376, 1394, 1406, 1425, 1459, 1474, 1493, 1496, 1510, 1512, 1516, 1668, 1683, 3016, 3030, 3033, 3043, 3101, 3107, 3125, 3131, 3140, 3140, 3145, 3149, 3150, 3155, 3172, 3232, 3235, 3245
Zero-point energy: 7.128 eV
Entropy at 298.15 K (vibrations below 60 cm^-1 counted as 60): 508.1 J/(mol K)
Rotational constants (GHz): 1.614, 0.332, 0.300

C=C[C@H](S/C=C\C1CC1)S(C)(=O)=O, C9H14O2S2:

Harmonic vibrations (cm^-1): 10, 30, 50, 60, 87, 97, 158, 177, 188, 220, 223, 260, 298, 314, 331, 393, 418, 503, 510, 513, 575, 600, 706, 709, 749, 785, 815, 831, 845, 891, 916, 942, 953, 965, 970, 973, 990, 1025, 1054, 1078, 1094, 1130, 1145, 1149, 1205, 1221, 1222, 1242, 1268, 1325, 1334, 1346, 1372, 1416, 1453, 1454, 1466, 1475, 1512, 1672, 1687, 3038, 3065, 3146, 3148, 3150, 3155, 3170, 3174, 3184, 3184, 3192, 3233, 3246, 3248
Zero-point energy: 5.873 eV
Entropy at 298.15 K (vibrations below 60 cm^-1 counted as 60): 519.9 J/(mol K)
Rotational constants (GHz): 1.097, 0.353, 0.304

C=C[C@H](S/C=C\C1CC1)c1ccc(C#N)cc1, C15H15NS:

Harmonic vibrations (cm^-1): 26, 33, 58, 66, 78, 96, 117, 126, 152, 165, 194, 228, 272, 297, 322, 357, 400, 409, 474, 511, 541, 555, 566, 578, 596, 653, 734, 736, 747, 758, 784, 805, 835, 836, 854, 866, 892, 913, 951, 967, 967, 980, 981, 992, 1025, 1040, 1050, 1078, 1093, 1127, 1136, 1149, 1192, 1198, 1204, 1217, 1220, 1224, 1273, 1296, 1324, 1332, 1334, 1370, 1412, 1442, 1453, 1474, 1510, 1545, 1611, 1657, 1660, 1684, 2278, 3036, 3124, 3145, 3150, 3152, 3163, 3166, 3182, 3190, 3200, 3206, 3208, 3232, 3246, 3246
Zero-point energy: 6.988 eV
Entropy at 298.15 K (vibrations below 60 cm^-1 counted as 60): 551.1 J/(mol K)
Rotational constants (GHz): 0.517, 0.378, 0.249